# Tautomers (calculated, isolated molecules, 298.15 K, ±1.6 kJ/mol)

tautomer A	tautomer B	ΔH (A to B) (kJ/mol)	ΔG (A to B) (kJ/mol)
N=C(O)c1ccc(F)o1	NC(=O)c1ccc(F)o1	-49.7	-52.6
N=C1CC=C(c2ccccc2)O1	Nc1ccc(-c2ccccc2)o1	-15.3	-16.4
N=C1CC=C(C2CC2)O1	Nc1ccc(C2CC2)o1	-9.2	-10.5
N=C1CC=C(C=O)O1	Nc1ccc(C=O)o1	-34.9	-34.7
N=C1C=CC(C=O)O1	Nc1ccc(C=O)o1	-34.4	-33.3
N=C1C=CC(=CO)O1	Nc1ccc(C=O)o1	-31.6	-33.2